# Reaction enthalpies from bond strengths (computed, isolated molecules, 298.15 K, bond dissociation enthalpies in kJ/mol, ±2 kJ/mol)

CC(=O)NC1CCC(=O)C(N)C1 + [H][H] -> N + CC(=O)NC1CCC(=O)CC1: ΔH -65.5 kJ/mol
  broken: N-C in CC(=O)NC1CCC(=O)C(N)C1 331.2, H-H in [H][H] 435.4
  formed: N-H in N 448.6, C-H in CC(=O)NC1CCC(=O)CC1 383.5

CC(=O)NC1CCC(=O)C(S)C1 + CCl -> CS + CC(=O)NC1CCC(=O)C(Cl)C1: ΔH 1.7 kJ/mol
  broken: S-C in CC(=O)NC1CCC(=O)C(S)C1 275.9, C-Cl in CCl 349.7
  formed: S-C in CS 311.1, C-Cl in CC(=O)NC1CCC(=O)C(Cl)C1 312.8

CC(=O)NC1CCC(=O)C(c2ccccc2)C1 + C -> Cc1ccccc1 + CC(=O)NC1CCC(=O)CC1: ΔH 17.2 kJ/mol
  broken: C-C in CC(=O)NC1CCC(=O)C(c2ccccc2)C1 393.8, C-H in C 438.0
  formed: C-C in Cc1ccccc1 431.1, C-H in CC(=O)NC1CCC(=O)CC1 383.5